Calculated conformers (isolated molecules, atoms numbered as in the SMILES, hydrogens last, from a machine-learned potential, ±0.4 kJ/mol)

**OC/C=C\CCc1ccccc1**

| conformer | shape | relative energy (kJ/mol) |
| --- | --- | --- |
| 1 | H13-O1-C2-C3 62°; O1-C2-C3-C4 -116°; C3-C4-C5-C6 103°; C4-C5-C6-C7 -67°; C5-C6-C7-C8 -78° | 0.00 |
| 2 | H13-O1-C2-C3 56°; O1-C2-C3-C4 -130°; C3-C4-C5-C6 -95°; C4-C5-C6-C7 69°; C5-C6-C7-C8 80° | 7.80 |
| 3 | H13-O1-C2-C3 66°; O1-C2-C3-C4 8°; C3-C4-C5-C6 -104°; C4-C5-C6-C7 70°; C5-C6-C7-C8 -89° | 8.82 |
| 4 | H13-O1-C2-C3 -171°; O1-C2-C3-C4 -141°; C3-C4-C5-C6 -94°; C4-C5-C6-C7 68°; C5-C6-C7-C8 -98° | 10.72 |
| 5 | H13-O1-C2-C3 53°; O1-C2-C3-C4 -117°; C3-C4-C5-C6 -110°; C4-C5-C6-C7 -178°; C5-C6-C7-C8 -89° | 12.74 |

**OC/C=C/COc1ccccc1**

| conformer | shape | relative energy (kJ/mol) |
| --- | --- | --- |
| 1 | H13-O1-C2-C3 57°; O1-C2-C3-C4 -121°; C3-C4-C5-O6 -126°; C4-C5-O6-C7 -179°; C5-O6-C7-C8 178° | 0.00 |
| 2 | H13-O1-C2-C3 53°; O1-C2-C3-C4 -120°; C3-C4-C5-O6 -1°; C4-C5-O6-C7 -179°; C5-O6-C7-C8 -1° | 0.68 |
| 3 | H13-O1-C2-C3 58°; O1-C2-C3-C4 -119°; C3-C4-C5-O6 -133°; C4-C5-O6-C7 75°; C5-O6-C7-C8 -178° | 0.76 |
| 4 | H13-O1-C2-C3 -58°; O1-C2-C3-C4 119°; C3-C4-C5-O6 -125°; C4-C5-O6-C7 -178°; C5-O6-C7-C8 180° | 1.00 |
| 5 | H13-O1-C2-C3 54°; O1-C2-C3-C4 -122°; C3-C4-C5-O6 1°; C4-C5-O6-C7 82°; C5-O6-C7-C8 173° | 1.21 |

**OC/C=C/Cl**

| conformer | shape | relative energy (kJ/mol) |
| --- | --- | --- |
| 1 | H6-O1-C2-C3 57°; O1-C2-C3-C4 -120° | 0.00 |
| 2 | H6-O1-C2-C3 -180°; O1-C2-C3-C4 0° | 2.22 |
| 3 | H6-O1-C2-C3 -170°; O1-C2-C3-C4 -122° | 4.74 |
| 4 | H6-O1-C2-C3 -64°; O1-C2-C3-C4 -113° | 5.30 |

**OCC/C=C/C1CCC1**

| conformer | shape | relative energy (kJ/mol) |
| --- | --- | --- |
| 1 | H10-O1-C2-C3 -48°; O1-C2-C3-C4 63°; C2-C3-C4-C5 -106°; C4-C5-C6-C7 -128° | 0.00 |
| 2 | H10-O1-C2-C3 -48°; O1-C2-C3-C4 63°; C2-C3-C4-C5 -107°; C4-C5-C6-C7 -134° | 4.43 |
| 3 | H10-O1-C2-C3 -47°; O1-C2-C3-C4 63°; C2-C3-C4-C5 -106°; C4-C5-C6-C7 -58° | 8.49 |
| 4 | H10-O1-C2-C3 63°; O1-C2-C3-C4 175°; C2-C3-C4-C5 116°; C4-C5-C6-C7 -53° | 15.18 |

**OCC/C=C\CC(F)(F)F**

| conformer | shape | relative energy (kJ/mol) |
| --- | --- | --- |
| 1 | H11-O1-C2-C3 59°; O1-C2-C3-C4 -62°; C2-C3-C4-C5 101°; C4-C5-C6-C7 109°; C5-C6-C7-F8 -64° | 0.00 |
| 2 | H11-O1-C2-C3 -174°; O1-C2-C3-C4 68°; C2-C3-C4-C5 -95°; C4-C5-C6-C7 -112°; C5-C6-C7-F8 64° | 3.40 |
| 3 | H11-O1-C2-C3 -176°; O1-C2-C3-C4 62°; C2-C3-C4-C5 120°; C4-C5-C6-C7 -96°; C5-C6-C7-F8 -175° | 4.10 |
| 4 | H11-O1-C2-C3 71°; O1-C2-C3-C4 175°; C2-C3-C4-C5 114°; C4-C5-C6-C7 -96°; C5-C6-C7-F8 -177° | 5.07 |
| 5 | H11-O1-C2-C3 -161°; O1-C2-C3-C4 72°; C2-C3-C4-C5 -91°; C4-C5-C6-C7 134°; C5-C6-C7-F8 -180° | 5.38 |

**OCC/C=C\COc1ccccc1**

| conformer | shape | relative energy (kJ/mol) |
| --- | --- | --- |
| 1 | H14-O1-C2-C3 -60°; O1-C2-C3-C4 62°; C2-C3-C4-C5 -96°; C4-C5-C6-O7 -124°; C5-C6-O7-C8 -179° | 0.00 |
| 2 | H14-O1-C2-C3 -59°; O1-C2-C3-C4 62°; C2-C3-C4-C5 -98°; C4-C5-C6-O7 -138°; C5-C6-O7-C8 74° | 0.72 |
| 3 | H14-O1-C2-C3 59°; O1-C2-C3-C4 -77°; C2-C3-C4-C5 87°; C4-C5-C6-O7 -96°; C5-C6-O7-C8 -77° | 0.78 |
| 4 | H14-O1-C2-C3 -174°; O1-C2-C3-C4 68°; C2-C3-C4-C5 -88°; C4-C5-C6-O7 -137°; C5-C6-O7-C8 -179° | 3.50 |
| 5 | H14-O1-C2-C3 178°; O1-C2-C3-C4 175°; C2-C3-C4-C5 110°; C4-C5-C6-O7 -136°; C5-C6-O7-C8 -177° | 6.89 |